Calculated forces (kJ/mol/nm, ±9) and positions (nm), a distorted molecule. Atoms in the order of the SMILES, hydrogens last

CN(C)[C@@H]1CC[C@@H](C(C)(C)C)C1=O:

Energy above the relaxed shape: 181.4 kJ/mol

Forces:
C1 -410 -898 -1079
N2 -711 1980 -160
C3 1979 -60 1972
C4 685 -1131 -964
C5 1650 -2040 -931
C6 3558 6719 6585
C7 -20 -2076 -14
C8 1967 2149 -321
C9 -238 -1769 383
C10 938 -848 611
C11 -421 1507 -8
C12 -7346 -151 -597
O13 5952 1386 1519
H14 21 224 -149
H15 -155 24 832
H16 496 -537 161
H17 -432 34 -1200
H18 -77 -297 -41
H19 -928 -138 -398
H20 114 181 -35
H21 272 398 311
H22 -2208 670 689
H23 -2952 -5000 -5606
H24 99 -382 -354
H25 -85 362 -31
H26 260 -128 -21
H27 1110 877 -1086
H28 -2163 524 -4
H29 -1081 -348 -82
H30 -228 -366 113
H31 541 300 -606
H32 -34 -877 -485
H33 -471 -463 -20
H34 316 176 1015

Positions:
C1 -0.0208 0.0477 0.3723
N2 -0.0660 -0.0609 0.2792
C3 0.0140 -0.1783 0.2833
C4 -0.0884 -0.0063 0.1457
C5 -0.1854 -0.0822 0.0577
C6 -0.1556 -0.0441 -0.0878
C7 -0.0003 -0.0318 -0.0904
C8 0.0624 0.0480 -0.1994
C9 0.0065 0.0183 -0.3338
C10 0.0425 0.2042 -0.1745
C11 0.2151 0.0169 -0.2077
C12 0.0447 -0.0031 0.0522
O13 0.1418 0.0312 0.1013
H14 0.0808 0.0805 0.3502
H15 -0.0191 0.0021 0.4689
H16 -0.0929 0.1317 0.3666
H17 0.0140 -0.2171 0.3899
H18 -0.0208 -0.2520 0.2128
H19 0.1250 -0.1588 0.2695
H20 -0.1231 0.0963 0.1556
H21 -0.1674 -0.1918 0.0625
H22 -0.2856 -0.0766 0.0803
H23 -0.1893 -0.1002 -0.1538
H24 -0.1973 0.0581 -0.0988
H25 0.0343 -0.1375 -0.1042
H26 0.0110 -0.0880 -0.3575
H27 0.0502 0.0719 -0.4117
H28 -0.0942 0.0418 -0.3382
H29 0.1014 0.2632 -0.2481
H30 0.0922 0.2355 -0.0816
H31 -0.0650 0.2256 -0.1616
H32 0.2360 -0.0855 -0.2271
H33 0.2669 0.0826 -0.2802
H34 0.2627 0.0392 -0.1155